Proton affinities of CNc1nc[nH]c1C#N (calculated, gas phase, 298.15 K, from a machine-learned potential, ±0.5 kcal/mol)

ion formed: atom; proton affinity (kcal/mol)
CNc1[nH+]c[nH]c1C#N: N; 216.6
C[NH2+]c1nc[nH]c1C#N: N; 208.8
CNc1nc[nH]c1C#[NH+]: N; 204.5